# Computed geometry (gas phase, Å, at the energy minimum)

53
C15H30BNO5S
H -2.616 0.828 -5.168
H -2.467 0.655 -2.102
N 0.144 -0.583 -0.325
H 2.684 -1.031 0.581
C 0.181 -0.065 1.043
B -2.192 1.070 0.736
C 3.210 -0.517 -0.222
H 1.047 -2.564 4.937
H -1.274 -1.501 1.672
H -0.905 1.351 -3.916
C -1.939 -0.084 -2.708
H -0.219 2.021 0.715
H -2.308 2.950 0.179
C -0.344 -0.707 3.437
C 1.694 -1.906 4.356
H 0.956 1.819 -2.569
H 0.383 1.815 3.009
C -0.692 1.181 1.240
S 1.279 -1.246 -2.652
H -2.410 -1.326 -4.421
C 1.020 -0.562 4.109
O -3.347 0.512 -4.635
H -0.917 -1.437 4.011
H 0.935 0.068 -4.633
C -2.876 -0.547 -3.809
H 2.867 1.004 -1.687
O -2.848 2.161 0.220
H -0.372 1.730 -1.412
H 1.684 0.072 3.519
H 3.478 -1.265 -0.973
H 1.939 -2.415 3.425
H -3.809 0.050 0.517
H -1.280 2.397 2.955
C -0.642 1.542 2.732
H 2.165 1.346 -0.112
C -0.284 -1.172 1.983
C 0.983 0.038 -1.364
C 0.224 1.148 -2.113
O -2.910 -0.078 0.832
H -1.708 -0.925 -2.054
H 1.199 0.216 1.341
H 0.311 -1.579 -0.318
H 2.623 -1.776 4.910
H -0.268 -1.217 -4.477
C 2.333 0.554 -0.848
H 0.856 -0.052 5.060
C 0.274 -0.444 -3.936
H 4.920 0.407 -0.313
O -1.113 0.491 3.549
O 4.373 0.034 0.381
C -0.644 0.546 -3.220
H 0.395 -2.025 1.903
H -3.768 -0.983 -3.363
SMILES: CC[C@@H]1C[C@@H](N[C@]2(CCO)C[C@H](CCO)CS2)[C@@H](B(O)O)CO1

25
C9H12N2O2
H -1.417 1.418 1.435
H 0.736 -2.808 2.062
C -0.276 4.987 -0.498
O 0.767 3.293 0.862
H -1.001 -3.077 1.831
C 0.333 -0.642 -1.223
C -0.462 1.350 -0.487
C -0.018 -3.243 1.395
H 2.020 -2.943 -0.707
C 0.025 3.596 -0.030
N 0.159 0.668 -1.420
C -0.114 -1.330 -0.085
H 0.709 -3.233 -1.864
N 0.045 -2.703 0.051
C -0.935 0.799 0.694
H 0.255 5.699 0.122
H 0.854 -1.158 -2.015
H -1.103 -1.000 1.816
C 1.006 -3.345 -0.824
H 0.138 -4.317 1.345
H 1.023 -4.407 -0.599
H 0.031 5.089 -1.537
O -0.674 2.694 -0.772
H -1.347 5.166 -0.451
C -0.751 -0.555 0.898
SMILES: CC(=O)Oc1ccc(N(C)C)cn1

23
C10H9Cl2NO
C 0.074 1.023 -0.727
H 1.216 2.585 -3.525
C -0.827 2.085 -3.120
C 0.445 -0.575 2.555
Cl -1.395 2.743 -4.614
H -1.975 0.530 -0.344
C -1.742 1.513 -2.239
C 0.972 1.603 -1.622
C -1.287 0.981 -1.045
C 0.579 0.466 0.528
Cl 1.860 -2.916 1.023
H 2.025 1.636 -1.377
O 1.116 0.140 3.257
H -2.790 1.490 -2.496
H -0.463 -2.627 0.913
C 0.528 2.137 -2.825
C 0.115 -2.008 2.901
H -0.002 -3.963 1.990
H 0.780 -2.322 3.702
C 0.207 -2.936 1.709
N -0.176 -0.127 1.368
H -0.913 -2.028 3.272
H 1.650 0.570 0.716
SMILES: O=C(CCCl)/N=C/c1ccc(Cl)cc1

23
C10H9Cl2NO
C -2.332 0.317 -0.330
Cl 0.620 -0.109 -3.081
H -0.793 1.219 3.093
N 1.631 -1.095 1.157
H -2.778 0.065 -1.280
H 3.456 -0.460 -0.766
C -1.139 -0.270 0.067
H 2.332 -1.672 -2.750
H -0.678 -0.997 -0.583
C 0.711 -0.483 1.787
H 2.957 -0.039 -3.089
C 2.399 -0.377 -1.034
C -2.957 1.232 0.509
C 1.657 -1.404 -0.199
C -1.225 0.970 2.132
Cl -4.442 1.962 0.012
H 0.898 -0.308 2.845
C -2.415 1.565 1.744
H 2.079 0.627 -0.756
H -2.921 2.273 2.383
O 1.266 -2.460 -0.641
C 2.239 -0.617 -2.516
C -0.565 0.061 1.299
SMILES: O=C(CCCl)/N=C\c1ccc(Cl)cc1

27
C10H16O
H 1.218 2.375 2.074
H -0.647 -3.427 0.793
H 1.268 -0.517 -0.211
C 0.239 -0.171 -0.044
C 1.334 1.691 1.231
C -0.039 -2.523 0.835
H 1.339 -0.204 -2.584
H -2.696 -2.018 0.368
C 0.633 2.070 -1.131
C 0.240 0.632 1.255
H 0.963 -2.773 0.486
H -2.089 -0.823 1.506
C -0.109 0.759 -1.216
C -2.080 -1.125 0.458
C 1.305 2.470 -0.050
O -0.480 -0.110 -3.436
H 2.316 1.223 1.354
H 1.837 3.413 -0.081
C -0.659 -1.418 -0.014
H -0.724 -1.792 -1.041
H -1.185 0.944 -1.261
H 0.033 -2.225 1.882
H -0.729 1.123 1.374
C 0.274 0.093 -2.516
H 0.616 2.699 -2.014
H -2.555 -0.337 -0.126
H 0.376 -0.027 2.113
SMILES: CC(C)[C@@H]1CCC=C[C@H]1C=O

27
C7H16N2O2
H 0.937 -2.771 -1.184
C 1.793 -0.290 -0.262
H -3.040 1.310 1.852
H -0.275 -2.190 -2.090
H 2.253 -1.164 0.213
H -2.315 -0.258 -0.682
O 0.999 1.446 1.210
H 3.593 0.274 -1.288
C 1.090 -0.760 -1.539
O 2.386 1.888 -1.172
H 1.846 -0.890 -2.319
N 0.313 -1.982 -1.294
C -3.026 0.132 0.048
H -3.570 -0.716 0.468
H -0.381 -1.265 0.493
C 0.817 0.326 0.740
H -1.786 1.770 0.714
H -1.806 -0.792 2.361
H 0.408 0.016 -1.885
H 3.443 0.948 0.340
N -0.239 -0.442 1.066
H 1.869 2.308 -0.476
H -0.848 0.653 2.701
C -2.312 0.915 1.140
H -3.740 0.757 -0.486
C -1.306 0.066 1.908
C 2.896 0.713 -0.575
SMILES: CCCNC(=O)[C@@H](CN)CO